## Conformers, computed (gas phase, atoms numbered as in the SMILES, hydrogens last, from a machine-learned potential, ±0.004 eV)

### CCOB(O/C(C)=N/O)c1nsc(Br)n1

conformer: shape, relative energy (eV)
- 1: C1-C2-O3-B4 82°; C2-O3-B4-O5 9°; O3-B4-O5-C6 -158°; B4-O5-C6-C7 -129°; C6-N8-O9-H24 -178°, 0.000
- 2: C1-C2-O3-B4 83°; C2-O3-B4-O5 8°; O3-B4-O5-C6 -158°; B4-O5-C6-C7 -127°; C6-N8-O9-H24 -179°, 0.022
- 3: C1-C2-O3-B4 -78°; C2-O3-B4-O5 177°; O3-B4-O5-C6 -1°; B4-O5-C6-C7 -85°; C6-N8-O9-H24 -179°, 0.125
- 4: C1-C2-O3-B4 162°; C2-O3-B4-O5 -175°; O3-B4-O5-C6 5°; B4-O5-C6-C7 -92°; C6-N8-O9-H24 -179°, 0.133

### CCOB(OC)c1cnno1

- 1: C1-C2-O3-B4 88°; C2-O3-B4-O5 1°; O3-B4-O5-C6 179°; O3-B4-C7-C8 6°, 0.000
- 2: C1-C2-O3-B4 -178°; C2-O3-B4-O5 0°; O3-B4-O5-C6 180°; O3-B4-C7-C8 1°, 0.001
- 3: C1-C2-O3-B4 -101°; C2-O3-B4-O5 -177°; O3-B4-O5-C6 -176°; O3-B4-C7-C8 -125°, 0.191
- 4: C1-C2-O3-B4 153°; C2-O3-B4-O5 -176°; O3-B4-O5-C6 -176°; O3-B4-C7-C8 40°, 0.193

### CCOB(OCCCc1cocn1)c1cnn[nH]1

- 1: C1-C2-O3-B4 84°; C2-O3-B4-O5 1°; O3-B4-O5-C6 170°; B4-O5-C6-C7 -123°; O5-C6-C7-C8 54°, 0.000
- 2: C1-C2-O3-B4 -86°; C2-O3-B4-O5 180°; O3-B4-O5-C6 2°; B4-O5-C6-C7 86°; O5-C6-C7-C8 57°, 0.131
- 3: C1-C2-O3-B4 -85°; C2-O3-B4-O5 2°; O3-B4-O5-C6 -173°; B4-O5-C6-C7 111°; O5-C6-C7-C8 61°, 0.132
- 4: C1-C2-O3-B4 -174°; C2-O3-B4-O5 179°; O3-B4-O5-C6 0°; B4-O5-C6-C7 83°; O5-C6-C7-C8 -171°, 0.227
- 5: C1-C2-O3-B4 -95°; C2-O3-B4-O5 -179°; O3-B4-O5-C6 -178°; B4-O5-C6-C7 84°; O5-C6-C7-C8 52°, 0.323